Relaxed molecules, calculated positions (Å). Atoms in the order of the SMILES, hydrogens last

atom x y z
C1 1.661 2.104 -3.123
S2 1.184 1.571 -1.469
C3 0.301 0.131 -1.882
C4 -0.457 -0.593 -1.036
C5 -0.679 -0.232 0.346
N6 -1.371 -0.993 1.115
S7 -1.597 -0.391 2.690
C8 -0.829 -1.814 3.463
O9 -0.708 0.754 2.956
H10 0.788 2.381 -3.706
H11 2.297 2.977 -2.995
H12 2.225 1.325 -3.627
H13 0.413 -0.197 -2.908
H14 -0.930 -1.498 -1.392
H15 -0.251 0.698 0.729
H16 -1.373 -2.710 3.176
H17 0.206 -1.858 3.128
H18 -0.880 -1.654 4.537

SMILES: CS/C=C\C=N\[S@@](C)=O


atom x y z
O1 0.185 -0.862 -2.394
C2 0.135 0.553 -2.341
C3 -1.233 1.082 -1.935
C4 -1.549 0.858 -0.473
O5 -1.546 -0.546 -0.208
C6 -2.040 -0.866 1.060
O7 -1.283 -0.363 2.118
C8 -0.034 -1.014 2.316
C9 1.079 -0.472 1.497
C10 1.853 -1.001 0.516
C11 2.794 0.016 0.152
C12 2.515 1.081 0.941
O13 1.474 0.804 1.772
H14 -0.233 -1.175 -1.585
H15 0.386 0.902 -3.342
H16 0.893 0.940 -1.650
H17 -1.999 0.619 -2.558
H18 -1.261 2.159 -2.116
H19 -2.535 1.263 -0.219
H20 -0.807 1.346 0.163
H21 -2.078 -1.957 1.092
H22 -3.036 -0.437 1.193
H23 0.194 -0.886 3.373
H24 -0.128 -2.084 2.106
H25 1.758 -1.983 0.091
H26 3.559 -0.040 -0.601
H27 2.938 2.064 1.030

SMILES: OCCCOCOCc1ccco1